Conformers of C=CC[C@@H]1SC[C@@H](C(=O)O)[C@H]1C(=O)Oc1cc[nH]c1 (calculated, isolated molecules, atoms numbered as in the SMILES, hydrogens last, ±0.4 kJ/mol):

| conformer | shape | energy above the lowest (kJ/mol) |
| --- | --- | --- |
| 1 | C1-C2-C3-C4 114°; C2-C3-C4-S5 -66°; C6-C7-C8-O9 122°; C7-C8-O10-H29 -180°; C7-C11-C12-O13 143° | 0.0 |
| 2 | C1-C2-C3-C4 -116°; C2-C3-C4-S5 -62°; C6-C7-C8-O9 122°; C7-C8-O10-H29 -180°; C7-C11-C12-O13 143° | 0.4 |
| 3 | C1-C2-C3-C4 116°; C2-C3-C4-S5 -66°; C6-C7-C8-O9 121°; C7-C8-O10-H29 -180°; C7-C11-C12-O13 -42° | 1.9 |
| 4 | C1-C2-C3-C4 -117°; C2-C3-C4-S5 -61°; C6-C7-C8-O9 -20°; C7-C8-O10-H29 179°; C7-C11-C12-O13 1° | 2.0 |
| 5 | C1-C2-C3-C4 -3°; C2-C3-C4-S5 -68°; C6-C7-C8-O9 121°; C7-C8-O10-H29 -180°; C7-C11-C12-O13 -42° | 2.8 |